Conformers, calculated (gas phase, atoms numbered as in the SMILES, hydrogens last, machine-learned potential, ±0.4 kJ/mol)

**O=[N+]([O-])c1cccc(Br)c1CO**

conformer: shape | ΔE (kJ/mol)
- 1: O1-N2-C4-C5 -140°; C8-C10-C11-O12 90°; C10-C11-O12-H18 70°; hydrogen bond O12-H···O1 2.15 Å | 0.0
- 2: O1-N2-C4-C5 142°; C8-C10-C11-O12 132°; C10-C11-O12-H18 92°; hydrogen bond O12-H···O1 2.09 Å | 6.4
- 3: O1-N2-C4-C5 46°; C8-C10-C11-O12 -125°; C10-C11-O12-H18 70° | 11.4

**Oc1cccc(C(F)(F)F)c1O**

- 1: H13-O1-C2-C3 -179°; C5-C6-C7-F8 59°; C6-C11-O12-H17 0° | 0.0
- 2: H13-O1-C2-C3 0°; C5-C6-C7-F8 120°; C6-C11-O12-H17 180° | 4.3
- 3: H13-O1-C2-C3 0°; C5-C6-C7-F8 -60°; C6-C11-O12-H17 0° | 19.5

**CC(=O)Nc1cnco1**

- 1: C1-C2-N4-C5 180°; C2-N4-C5-C6 0° | 0.0
- 2: C1-C2-N4-C5 1°; C2-N4-C5-C6 -1° | 9.4
- 3: C1-C2-N4-C5 0°; C2-N4-C5-C6 -180° | 15.9
- 4: C1-C2-N4-C5 178°; C2-N4-C5-C6 -178° | 22.2